Calculated vibrations (gas phase, harmonic):

C#C[C@H]1C[C@H]2CCOC[C@@H]2C1, C10H14O:

Frequencies (harmonic, cm-1): 28, 118, 187, 195, 238, 311, 326, 353, 393, 482, 487, 522, 540, 614, 640, 642, 661, 785, 814, 861, 908, 936, 949, 978, 1006, 1019, 1024, 1068, 1099, 1129, 1137, 1149, 1175, 1180, 1213, 1226, 1263, 1277, 1298, 1306, 1317, 1331, 1346, 1350, 1362, 1386, 1398, 1413, 1424, 1485, 1498, 1501, 1505, 1509, 2168, 2967, 2974, 2979, 3016, 3032, 3044, 3055, 3065, 3082, 3101, 3111, 3111, 3117, 3464
Zero-point energy: 138.2 kcal/mol
Entropy at 298.15 K (vibrations below 60 cm^-1 counted as 60): 401.4 J/(mol K)
Rotational constants (GHz): 2.581, 0.674, 0.601

C#C[C@H]1C[C@@H]2CCOC[C@@H]2C1, C10H14O:

Frequencies (harmonic, cm-1): 46, 118, 169, 178, 233, 291, 319, 381, 407, 487, 501, 524, 607, 633, 641, 644, 689, 803, 824, 856, 882, 900, 958, 962, 981, 1035, 1050, 1055, 1067, 1075, 1118, 1153, 1165, 1187, 1219, 1242, 1270, 1280, 1302, 1303, 1317, 1328, 1342, 1358, 1373, 1379, 1394, 1406, 1423, 1483, 1497, 1500, 1506, 1511, 2169, 2976, 2980, 3031, 3036, 3043, 3055, 3057, 3070, 3084, 3095, 3106, 3108, 3122, 3465
Zero-point energy: 138.3 kcal/mol
Entropy at 298.15 K (vibrations below 60 cm^-1 counted as 60): 401.5 J/(mol K)
Rotational constants (GHz): 2.680, 0.703, 0.632

C#C[C@@H]1C[C@@H]2CCOC[C@@H]2C1, C10H14O:

Frequencies (harmonic, cm-1): 42, 118, 174, 210, 228, 291, 319, 383, 409, 470, 509, 532, 578, 640, 641, 686, 719, 773, 810, 853, 881, 905, 950, 968, 1003, 1025, 1036, 1048, 1063, 1092, 1102, 1152, 1171, 1188, 1220, 1242, 1255, 1277, 1290, 1303, 1324, 1333, 1347, 1358, 1364, 1381, 1396, 1408, 1424, 1486, 1497, 1500, 1510, 1512, 2167, 2973, 2978, 3022, 3038, 3040, 3054, 3065, 3072, 3089, 3094, 3110, 3110, 3122, 3463
Zero-point energy: 138.4 kcal/mol
Entropy at 298.15 K (vibrations below 60 cm^-1 counted as 60): 399.9 J/(mol K)
Rotational constants (GHz): 1.942, 0.826, 0.786

CS/C(C)=C/C=O, C5H8OS:

Frequencies (harmonic, cm-1): 48, 120, 170, 183, 198, 212, 286, 342, 402, 469, 516, 728, 767, 873, 966, 974, 994, 1001, 1057, 1113, 1181, 1326, 1363, 1414, 1436, 1475, 1484, 1494, 1501, 1643, 1723, 2963, 3051, 3056, 3114, 3149, 3155, 3163, 3173
Zero-point energy: 74.7 kcal/mol
Entropy at 298.15 K (vibrations below 60 cm^-1 counted as 60): 383.0 J/(mol K)
Rotational constants (GHz): 5.769, 1.027, 0.892

C=CC/C=C\C(=O)OCN(C)C, C9H15NO2:

Frequencies (harmonic, cm-1): 18, 33, 55, 67, 88, 112, 174, 186, 230, 236, 249, 278, 332, 401, 411, 437, 451, 502, 562, 634, 720, 773, 836, 862, 898, 921, 932, 953, 968, 1012, 1024, 1039, 1043, 1078, 1115, 1125, 1142, 1190, 1218, 1238, 1258, 1282, 1312, 1323, 1360, 1363, 1405, 1446, 1450, 1455, 1473, 1483, 1490, 1502, 1509, 1514, 1531, 1683, 1697, 1757, 2992, 2995, 3057, 3081, 3085, 3085, 3120, 3126, 3128, 3142, 3144, 3156, 3167, 3200, 3235
Zero-point energy: 145.2 kcal/mol
Entropy at 298.15 K (vibrations below 60 cm^-1 counted as 60): 492.2 J/(mol K)
Rotational constants (GHz): 2.881, 0.329, 0.321

C=Cc1ccc(/N=N/c2ccc(OC(F)(F)F)o2)c(F)c1, C13H8F4N2O2:

Frequencies (harmonic, cm-1): 15, 19, 28, 38, 54, 65, 83, 126, 178, 184, 197, 214, 219, 286, 333, 338, 373, 388, 444, 457, 477, 493, 522, 545, 551, 576, 612, 625, 638, 665, 701, 710, 726, 755, 762, 787, 814, 855, 878, 890, 899, 912, 932, 954, 988, 1011, 1015, 1025, 1034, 1063, 1141, 1174, 1220, 1234, 1237, 1250, 1266, 1273, 1297, 1307, 1317, 1336, 1346, 1419, 1456, 1459, 1478, 1530, 1555, 1624, 1641, 1656, 1680, 3157, 3164, 3187, 3212, 3221, 3249, 3276, 3286
Zero-point energy: 121.7 kcal/mol
Entropy at 298.15 K (vibrations below 60 cm^-1 counted as 60): 580.1 J/(mol K)
Rotational constants (GHz): 1.070, 0.094, 0.088